Computed conformers (gas phase, atoms numbered as in the SMILES, hydrogens last, ±0.4 kJ/mol):

C=C[C@@H](OC/C=C/[N+](=O)[O-])N(C)C

conformer: shape, ΔE (kJ/mol)
1: C1-C2-C3-O4 -7°; C2-C3-O4-C5 -84°; C3-O4-C5-C6 176°; O4-C5-C6-C7 -2°; C6-C7-N8-O9 -180°, 0.0
2: C1-C2-C3-O4 137°; C2-C3-O4-C5 -170°; C3-O4-C5-C6 -177°; O4-C5-C6-C7 1°; C6-C7-N8-O9 1°, 0.2
3: C1-C2-C3-O4 120°; C2-C3-O4-C5 -72°; C3-O4-C5-C6 -178°; O4-C5-C6-C7 0°; C6-C7-N8-O9 -180°, 3.8

N#C/C=N/OC(=O)COC(F)(F)F

1: C3-N4-O5-C6 179°; N4-O5-C6-O7 179°; O5-C6-C8-O9 179°; C6-C8-O9-C10 97°; C8-O9-C10-F11 67°, 0.0
2: C3-N4-O5-C6 180°; N4-O5-C6-O7 180°; O5-C6-C8-O9 -180°; C6-C8-O9-C10 -180°; C8-O9-C10-F11 180°, 0.8
3: C3-N4-O5-C6 179°; N4-O5-C6-O7 -2°; O5-C6-C8-O9 176°; C6-C8-O9-C10 -94°; C8-O9-C10-F11 174°, 2.3
4: C3-N4-O5-C6 179°; N4-O5-C6-O7 -1°; O5-C6-C8-O9 -13°; C6-C8-O9-C10 179°; C8-O9-C10-F11 -61°, 3.2
5: C3-N4-O5-C6 177°; N4-O5-C6-O7 -4°; O5-C6-C8-O9 176°; C6-C8-O9-C10 173°; C8-O9-C10-F11 -62°, 3.4

N#C/C=N\OC(=O)COC(F)(F)F

1: C3-N4-O5-C6 -179°; N4-O5-C6-O7 2°; O5-C6-C8-O9 -177°; C6-C8-O9-C10 95°; C8-O9-C10-F11 67°, 0.0
2: C3-N4-O5-C6 180°; N4-O5-C6-O7 0°; O5-C6-C8-O9 180°; C6-C8-O9-C10 -180°; C8-O9-C10-F11 -60°, 1.1
3: C3-N4-O5-C6 176°; N4-O5-C6-O7 0°; O5-C6-C8-O9 13°; C6-C8-O9-C10 90°; C8-O9-C10-F11 -174°, 1.8
4: C3-N4-O5-C6 174°; N4-O5-C6-O7 -5°; O5-C6-C8-O9 -26°; C6-C8-O9-C10 -85°; C8-O9-C10-F11 -66°, 1.9
5: C3-N4-O5-C6 179°; N4-O5-C6-O7 179°; O5-C6-C8-O9 179°; C6-C8-O9-C10 97°; C8-O9-C10-F11 66°, 3.7

NCc1cccc(C(=O)C[N+](=O)[O-])c1

1: H15-N1-C2-C3 174°; N1-C2-C3-C4 142°; C6-C7-C8-O9 0°; C7-C8-C10-N11 179°; C8-C10-N11-O12 91°, 0.0
2: H15-N1-C2-C3 -69°; N1-C2-C3-C4 164°; C6-C7-C8-O9 15°; C7-C8-C10-N11 56°; C8-C10-N11-O12 44°, 1.1
3: H15-N1-C2-C3 68°; N1-C2-C3-C4 40°; C6-C7-C8-O9 12°; C7-C8-C10-N11 56°; C8-C10-N11-O12 -136°, 2.3
4: H15-N1-C2-C3 69°; N1-C2-C3-C4 -134°; C6-C7-C8-O9 14°; C7-C8-C10-N11 58°; C8-C10-N11-O12 41°, 2.3
5: H15-N1-C2-C3 58°; N1-C2-C3-C4 -89°; C6-C7-C8-O9 165°; C7-C8-C10-N11 -56°; C8-C10-N11-O12 135°, 4.8

N#CC/C(=N/O)C(N)=O

1: C2-C3-C4-N5 0°; C4-N5-O6-H12 180°; C3-C4-C7-N8 180°; C4-C7-N8-H13 -180°; hydrogen bond N8-H···O6 1.93 Å, 0.0
2: C2-C3-C4-N5 112°; C4-N5-O6-H12 180°; C3-C4-C7-N8 163°; C4-C7-N8-H13 -180°; hydrogen bond N8-H···O6 1.98 Å, 1.0

C#CC/C(O)=C/c1ccc(C(F)(F)F)cc1

1: C2-C3-C4-O5 44°; C3-C4-O5-H20 -20°; C4-C6-C7-C8 -176°; C9-C10-C11-F12 113°, 0.0
2: C2-C3-C4-O5 43°; C3-C4-O5-H20 -21°; C4-C6-C7-C8 4°; C9-C10-C11-F12 -128°, 0.1
3: C2-C3-C4-O5 178°; C3-C4-O5-H20 172°; C4-C6-C7-C8 139°; C9-C10-C11-F12 138°, 0.2
4: C2-C3-C4-O5 66°; C3-C4-O5-H20 -171°; C4-C6-C7-C8 -140°; C9-C10-C11-F12 168°, 5.8
5: C2-C3-C4-O5 -180°; C3-C4-O5-H20 0°; C4-C6-C7-C8 179°; C9-C10-C11-F12 69°, 7.3